Bonds broken and formed (calculated, gas phase, 298.15 K, bond dissociation enthalpies in kcal/mol, machine-learned potential, ±0.5 kcal/mol)

CCCC=C=O + bromine (BrBr) -> hydrogen bromide (Br) + CCC(Br)C=C=O
Broken: H-C in CCCC=C=O 88.6, Br-Br in bromine (BrBr) 46.0
Formed: H-Br in hydrogen bromide (Br) 87.2, C-Br in CCC(Br)C=C=O 60.5
ΔH = 134.6 - 147.7 = -13.1 kcal/mol

CN(C)CC(S)=C=O + hydrogen fluoride (F) -> CN(C)CF + O=C=CS
Broken: C-C in CN(C)CC(S)=C=O 72.9, F-H in hydrogen fluoride (F) 136.3
Formed: C-F in CN(C)CF 111.1, C-H in O=C=CS 90.7
ΔH = 209.2 - 201.8 = 7.4 kcal/mol

COC(=O)CC(F)=C=O + chlorine (ClCl) -> COC(=O)C(Cl)C(F)=C=O + hydrogen chloride (Cl)
Broken: C-H in COC(=O)CC(F)=C=O 79.6, Cl-Cl in chlorine (ClCl) 57.8
Formed: C-Cl in COC(=O)C(Cl)C(F)=C=O 57.6, H-Cl in hydrogen chloride (Cl) 103.0
ΔH = 137.4 - 160.6 = -23.2 kcal/mol